Conformers of O=C1OC[C@@H](C2CCC2)[C@H]1[C@H]1CO1, computed (isolated molecules, atoms numbered as in the SMILES, hydrogens last, ±0.4 kJ/mol)

{"conformer": "1", "shape": "C4-C5-C6-C7 -66°; C5-C10-C11-C12 -142°", "delta_e_kj_per_mol": 0.0}
{"conformer": "2", "shape": "C4-C5-C6-C7 -68°; C5-C10-C11-C12 -156°", "delta_e_kj_per_mol": 2.4}
{"conformer": "3", "shape": "C4-C5-C6-C7 49°; C5-C10-C11-C12 -154°", "delta_e_kj_per_mol": 7.3}
{"conformer": "4", "shape": "C4-C5-C6-C7 69°; C5-C10-C11-C12 -138°", "delta_e_kj_per_mol": 11.2}
{"conformer": "5", "shape": "C4-C5-C6-C7 62°; C5-C10-C11-C12 -158°", "delta_e_kj_per_mol": 11.6}